Calculated positions (Å) and forces (kcal/mol/Å, ±0.2), distorted molecules. Atoms in the order of the SMILES, hydrogens last

C/C=C\c1cccc([N+](=O)[O-])c1

Energy above the relaxed shape: 42.3 kcal/mol

21
positions, forces
C -2.300 0.718 1.569 0.4 -0.2 0.2
C -1.047 1.352 2.085 -0.4 -0.4 -0.6
C 0.177 1.304 1.542 -0.1 0.0 0.2
C 0.584 0.576 0.330 0.2 -0.2 -0.4
C 1.559 1.131 -0.508 -0.1 0.3 -0.1
C 1.977 0.481 -1.663 -0.5 -0.6 0.5
C 1.441 -0.754 -2.005 2.0 -1.3 -3.8
C 0.494 -1.304 -1.157 -16.1 -15.6 9.2
N -0.072 -2.621 -1.489 -58.2 -45.4 42.3
O -1.157 -3.229 -0.500 98.9 55.3 -90.6
O 0.327 -3.166 -2.507 -25.5 7.6 41.9
C 0.061 -0.674 -0.002 -1.3 1.4 2.8
H -2.527 -0.205 2.106 0.1 0.2 -0.2
H -3.145 1.388 1.719 -0.1 0.2 0.0
H -2.235 0.480 0.510 0.0 -0.2 -0.1
H -1.151 1.939 2.989 0.0 0.2 0.3
H 0.962 1.881 2.017 0.1 -0.1 -0.1
H 1.985 2.091 -0.250 0.1 -0.2 -0.1
H 2.725 0.934 -2.297 -0.1 -0.3 -0.2
H 1.744 -1.288 -2.891 0.6 1.0 -0.2
H -0.654 -1.173 0.632 -0.2 -1.7 -1.0

CO[P@@](=O)(O)OC[S@@](C)=O

Energy above the relaxed shape: 39.8 kcal/mol

19
positions, forces
C -2.279 -0.036 -2.201 0.9 0.6 -0.8
O -1.488 -0.439 -1.073 -0.1 0.3 -0.4
P 0.080 -0.497 -1.271 -0.4 -2.0 1.2
O 0.565 -1.277 -2.389 0.0 0.2 0.1
O 0.589 0.979 -1.268 0.2 1.3 0.7
O 0.505 -1.125 0.141 -1.6 1.1 -0.3
C -0.130 -0.838 1.356 -30.8 -0.5 -0.3
S 0.436 0.703 2.141 -21.0 -20.1 -11.1
C 2.044 0.134 1.876 56.6 160.3 71.9
O 0.114 1.810 1.185 7.2 -3.4 5.1
H -2.116 -0.722 -3.029 -0.1 0.3 0.2
H -2.016 0.978 -2.499 -0.2 -0.5 0.1
H -3.313 -0.070 -1.879 -0.5 -0.2 0.2
H 0.394 1.447 -0.417 0.1 -0.4 -1.7
H 0.091 -1.644 2.055 0.4 1.1 0.6
H -1.206 -0.721 1.236 -1.1 -5.4 -2.7
H 2.451 -0.473 2.592 12.4 -51.1 30.1
H 2.690 1.283 2.380 -36.9 -66.6 -29.3
H 2.441 0.241 0.946 15.0 -14.9 -63.9